**Conformers, calculated (gas phase, atoms numbered as in the SMILES, hydrogens last, ±0.4 kJ/mol)**

C[C@H]1CNCC[C@@H](/N=N/c2ccsc2N(C)C)C1

{"conformer": "1", "shape": "C6-C7-N8-N9 -132°; N8-N9-C10-C11 0°; S13-C14-N15-C16 -133°", "delta_e_kj_per_mol": 0.00}
{"conformer": "2", "shape": "C6-C7-N8-N9 -130°; N8-N9-C10-C11 0°; S13-C14-N15-C16 -1°", "delta_e_kj_per_mol": 0.09}
{"conformer": "3", "shape": "C6-C7-N8-N9 -133°; N8-N9-C10-C11 0°; S13-C14-N15-C16 2°", "delta_e_kj_per_mol": 1.58}
{"conformer": "4", "shape": "C6-C7-N8-N9 -115°; N8-N9-C10-C11 2°; S13-C14-N15-C16 2°", "delta_e_kj_per_mol": 2.85}
{"conformer": "5", "shape": "C6-C7-N8-N9 -119°; N8-N9-C10-C11 2°; S13-C14-N15-C16 157°", "delta_e_kj_per_mol": 4.49}

C[C@H]1CNCC[C@H]1C(=O)O/C=N/O

{"conformer": "1", "shape": "C6-C7-C8-O9 7°; C7-C8-O10-C11 -179°; C8-O10-C11-N12 180°; C11-N12-O13-H27 -180°; C1 on C2 axial; C8 on C7 equatorial", "delta_e_kj_per_mol": 0.00}
{"conformer": "2", "shape": "C6-C7-C8-O9 179°; C7-C8-O10-C11 -180°; C8-O10-C11-N12 179°; C11-N12-O13-H27 -180°; C1 on C2 axial; C8 on C7 equatorial", "delta_e_kj_per_mol": 5.13}
{"conformer": "3", "shape": "C6-C7-C8-O9 44°; C7-C8-O10-C11 -178°; C8-O10-C11-N12 177°; C11-N12-O13-H27 180°; C1 on C2 equatorial; C8 on C7 axial", "delta_e_kj_per_mol": 7.04}
{"conformer": "4", "shape": "C6-C7-C8-O9 -120°; C7-C8-O10-C11 180°; C8-O10-C11-N12 -178°; C11-N12-O13-H27 -180°; C1 on C2 equatorial; C8 on C7 axial", "delta_e_kj_per_mol": 11.51}

C[C@H]1CNCC[C@H]1C(=O)O/C=N\O

{"conformer": "1", "shape": "C6-C7-C8-O9 5°; C7-C8-O10-C11 -179°; C8-O10-C11-N12 179°; C11-N12-O13-H27 180°; C1 on C2 axial; C8 on C7 equatorial", "delta_e_kj_per_mol": 0.00}
{"conformer": "2", "shape": "C6-C7-C8-O9 -168°; C7-C8-O10-C11 179°; C8-O10-C11-N12 -179°; C11-N12-O13-H27 180°; C1 on C2 axial; C8 on C7 equatorial", "delta_e_kj_per_mol": 5.03}
{"conformer": "3", "shape": "C6-C7-C8-O9 143°; C7-C8-O10-C11 -178°; C8-O10-C11-N12 178°; C11-N12-O13-H27 -180°; C1 on C2 axial; C8 on C7 equatorial", "delta_e_kj_per_mol": 5.13}
{"conformer": "4", "shape": "C6-C7-C8-O9 101°; C7-C8-O10-C11 178°; C8-O10-C11-N12 -176°; C11-N12-O13-H27 -180°; C1 on C2 equatorial; C8 on C7 axial", "delta_e_kj_per_mol": 6.99}

C[C@H]1CNCC[C@@H]1C(=O)O/C=N/O

{"conformer": "1", "shape": "C6-C7-C8-O9 -87°; C7-C8-O10-C11 -176°; C8-O10-C11-N12 179°; C11-N12-O13-H27 -180°; C1 on C2 equatorial; C8 on C7 equatorial", "delta_e_kj_per_mol": 0.00}
{"conformer": "2", "shape": "C6-C7-C8-O9 -63°; C7-C8-O10-C11 -180°; C8-O10-C11-N12 -178°; C11-N12-O13-H27 180°; C1 on C2 equatorial; C8 on C7 equatorial", "delta_e_kj_per_mol": 0.69}
{"conformer": "3", "shape": "C6-C7-C8-O9 -128°; C7-C8-O10-C11 178°; C8-O10-C11-N12 178°; C11-N12-O13-H27 179°; C1 on C2 axial; C8 on C7 axial", "delta_e_kj_per_mol": 5.87}
{"conformer": "4", "shape": "C6-C7-C8-O9 -2°; C7-C8-O10-C11 179°; C8-O10-C11-N12 175°; C11-N12-O13-H27 179°; C1 on C2 axial; C8 on C7 axial", "delta_e_kj_per_mol": 5.95}